**Tautomers (calculated, gas phase, 298.15 K, from a machine-learned potential, ±0.04 eV)**

| tautomer A | tautomer B | ΔH (A to B) (eV) | ΔG (A to B) (eV) | B at equilibrium (%) |
| --- | --- | --- | --- | --- |
| COC(=O)c1c(Cc2ccnnn2)cccc1NO | COC(=O)C1C(N=O)=CC=CC1C=C1C=CNN=N1 | 1.990 | 1.950 | <1 |
| COC(=O)c1c(Cc2ccnnn2)cccc1NO | COC(=O)C1C(=Cc2ccnnn2)C=CCC1=NO | 0.824 | 0.790 | <1 |
| COC(=O)c1c(Cc2ccnnn2)cccc1NO | COC(=O)C1C(N=O)=CC=CC1C=C1C=CN=NN1 | 1.925 | 1.905 | <1 |
| COC(=O)c1c(Cc2ccnnn2)cccc1NO | COC(=O)c1c(C=C2C=CN=NN2)cccc1NO | 0.500 | 0.484 | <1 |
| CSCC(=O)N(c1nccnn1)P(C)C | CSC=C(O)N(c1nccnn1)P(C)C | 0.805 | 0.785 | <1 |
| CC(=O)c1cnccc1C(F)(F)F | C=C(O)c1cnccc1C(F)(F)F | 0.414 | 0.436 | <1 |